**Vibrations, calculated (gas phase, harmonic)**

NN[C@]12CCNC[C@H](C#Cc3cnnnc3C(N)=O)[C@@H]1CCN2, C14H20N8O

Vibrational wavenumbers, cm⁻¹: 18, 30, 47, 61, 81, 96, 104, 117, 146, 171, 181, 207, 216, 228, 258, 268, 303, 307, 332, 344, 349, 371, 394, 415, 425, 431, 465, 482, 514, 533, 546, 555, 573, 584, 604, 642, 646, 687, 715, 730, 747, 763, 788, 837, 839, 856, 890, 899, 907, 936, 961, 963, 971, 976, 998, 1010, 1030, 1053, 1074, 1092, 1105, 1109, 1122, 1131, 1141, 1153, 1177, 1180, 1186, 1204, 1222, 1252, 1259, 1275, 1286, 1296, 1315, 1328, 1337, 1345, 1350, 1359, 1372, 1378, 1382, 1394, 1406, 1416, 1428, 1456, 1473, 1478, 1496, 1502, 1503, 1533, 1547, 1549, 1585, 1604, 1646, 1764, 2284, 2990, 2996, 3021, 3026, 3034, 3053, 3058, 3075, 3078, 3086, 3093, 3111, 3202, 3443, 3463, 3562, 3563, 3578, 3588, 3736
Zero-point energy: 224.2 kcal/mol
Entropy at 298.15 K (vibrations below 60 cm^-1 counted as 60): 618.7 J/(mol K)
Rotational constants (GHz): 0.479, 0.163, 0.142

NN[C@]12CCNC[C@@H](C#Cc3cnnnc3C(N)=O)[C@H]1CCN2, C14H20N8O

Vibrational wavenumbers, cm⁻¹: 10, 24, 28, 44, 50, 87, 90, 128, 156, 164, 187, 210, 223, 244, 262, 280, 305, 329, 333, 350, 362, 368, 380, 408, 419, 430, 466, 490, 507, 542, 555, 557, 579, 596, 631, 642, 644, 679, 714, 744, 748, 762, 808, 818, 837, 856, 865, 896, 911, 938, 955, 960, 962, 969, 985, 1016, 1028, 1048, 1058, 1078, 1100, 1105, 1114, 1132, 1138, 1147, 1174, 1182, 1203, 1211, 1220, 1238, 1257, 1270, 1274, 1295, 1310, 1313, 1321, 1336, 1343, 1356, 1370, 1372, 1379, 1385, 1412, 1419, 1435, 1452, 1474, 1490, 1493, 1503, 1507, 1524, 1530, 1550, 1584, 1604, 1667, 1774, 2289, 2952, 2990, 2993, 3008, 3009, 3056, 3072, 3079, 3084, 3086, 3091, 3110, 3195, 3425, 3499, 3534, 3558, 3565, 3592, 3740
Zero-point energy: 223.9 kcal/mol
Entropy at 298.15 K (vibrations below 60 cm^-1 counted as 60): 621.0 J/(mol K)
Rotational constants (GHz): 0.502, 0.147, 0.127

NN[C@]12CCNC[C@@H](C#Cc3cnnnc3C(N)=O)[C@@H]1CCN2, C14H20N8O

Vibrational wavenumbers, cm⁻¹: 11, 27, 33, 58, 79, 96, 114, 126, 142, 153, 178, 201, 218, 243, 259, 286, 300, 314, 326, 349, 368, 377, 382, 413, 430, 434, 471, 477, 514, 538, 545, 561, 574, 579, 598, 637, 641, 642, 709, 741, 746, 750, 786, 837, 838, 848, 859, 887, 935, 939, 963, 966, 971, 985, 993, 996, 1029, 1036, 1059, 1093, 1102, 1110, 1120, 1126, 1132, 1160, 1167, 1180, 1188, 1196, 1228, 1244, 1257, 1260, 1272, 1298, 1305, 1326, 1329, 1343, 1344, 1347, 1368, 1375, 1379, 1385, 1398, 1406, 1415, 1450, 1483, 1488, 1506, 1511, 1531, 1534, 1539, 1549, 1584, 1603, 1672, 1768, 2282, 2988, 3009, 3012, 3034, 3037, 3054, 3058, 3063, 3081, 3085, 3089, 3140, 3201, 3420, 3508, 3532, 3554, 3559, 3590, 3739
Zero-point energy: 224.0 kcal/mol
Entropy at 298.15 K (vibrations below 60 cm^-1 counted as 60): 619.8 J/(mol K)
Rotational constants (GHz): 0.507, 0.132, 0.120

O=C(Sc1ccncn1)c1ccccn1, C10H7N3OS

Vibrational wavenumbers, cm⁻¹: 24, 37, 57, 93, 147, 158, 213, 274, 308, 372, 402, 429, 434, 460, 509, 591, 624, 652, 674, 725, 748, 754, 780, 808, 842, 924, 936, 979, 990, 1002, 1013, 1017, 1022, 1062, 1100, 1113, 1160, 1165, 1187, 1216, 1253, 1298, 1317, 1325, 1415, 1471, 1484, 1502, 1586, 1604, 1621, 1633, 1733, 3182, 3184, 3195, 3198, 3214, 3223, 3252
Zero-point energy: 98.2 kcal/mol
Entropy at 298.15 K (vibrations below 60 cm^-1 counted as 60): 464.3 J/(mol K)
Rotational constants (GHz): 2.066, 0.256, 0.233